# Enthalpies of homolysis (calculated, gas phase, 298.15 K, machine-learned potential, ±3 kJ/mol)

## CC(=O)OCNC(=O)Cc1ccc(C)cc1

bond,radicals formed,enthalpy of homolysis (kJ/mol)
C-C,CC(=O)OCN[C]=O + [CH2]c1ccc(C)cc1,323
C-O,CC([O])=O + [CH2]NC(=O)Cc1ccc(C)cc1,359
C-H,CC(=O)OCNC(=O)[CH]c1ccc(C)cc1 + [H],369
C-H,[CH2]c1ccc(CC(=O)NCOC(C)=O)cc1 + [H],374
C-C,[CH3] + Cc1ccc(CC(=O)NCO[C]=O)cc1,397
C-H,[CH2]C(=O)OCNC(=O)Cc1ccc(C)cc1 + [H],413
C-H,CC(=O)O[CH]NC(=O)Cc1ccc(C)cc1 + [H],413
C-N,CC(=O)OC[NH] + Cc1ccc(C[C]=O)cc1,419
C-N,[CH2]OC(C)=O + Cc1ccc(CC([NH])=O)cc1,420
C-C,[CH2]C(=O)NCOC(C)=O + Cc1cc[c]cc1,420
C-O,C[C]=O + Cc1ccc(CC(=O)NC[O])cc1,422
C-C,CC(=O)OCNC(=O)Cc1cc[c]cc1 + [CH3],433
N-H,CC(=O)OC[N]C(=O)Cc1ccc(C)cc1 + [H],464
C-H,CC(=O)OCNC(=O)Cc1c[c]c(C)cc1 + [H],470
C-H,CC(=O)OCNC(=O)Cc1[c]cc(C)cc1 + [H],472

## CC(=O)OCNC(=O)Cc1ccc(F)cc1

bond,radicals formed,enthalpy of homolysis (kJ/mol)
C-C,CC(=O)OCN[C]=O + [CH2]c1ccc(F)cc1,322
C-O,CC([O])=O + [CH2]NC(=O)Cc1ccc(F)cc1,360
C-H,CC(=O)OCNC(=O)[CH]c1ccc(F)cc1 + [H],369
C-C,[CH3] + O=[C]OCNC(=O)Cc1ccc(F)cc1,398
C-H,[CH2]C(=O)OCNC(=O)Cc1ccc(F)cc1 + [H],413
C-H,CC(=O)O[CH]NC(=O)Cc1ccc(F)cc1 + [H],414
C-N,CC(=O)OC[NH] + O=[C]Cc1ccc(F)cc1,419
C-N,[CH2]OC(C)=O + [NH]C(=O)Cc1ccc(F)cc1,419
C-C,[CH2]C(=O)NCOC(C)=O + Fc1cc[c]cc1,420
C-O,C[C]=O + [O]CNC(=O)Cc1ccc(F)cc1,422
N-H,CC(=O)OC[N]C(=O)Cc1ccc(F)cc1 + [H],462
C-H,CC(=O)OCNC(=O)Cc1[c]cc(F)cc1 + [H],474
C-H,CC(=O)OCNC(=O)Cc1c[c]c(F)cc1 + [H],481
C-F,CC(=O)OCNC(=O)Cc1cc[c]cc1 + [F],529